# Geometry and vibrations of F[C@H]1OCC[C@H]2CCOC[C@@H]21, C8H13FO2 (calculated, gas phase, Å, at the energy minimum)

Harmonic vibrations (cm^-1): 105, 141, 187, 226, 287, 322, 365, 396, 402, 443, 474, 498, 560, 589, 630, 832, 873, 884, 920, 947, 981, 1015, 1017, 1053, 1084, 1099, 1136, 1141, 1155, 1165, 1178, 1208, 1213, 1236, 1258, 1296, 1302, 1318, 1331, 1345, 1375, 1377, 1388, 1401, 1408, 1409, 1425, 1438, 1481, 1488, 1503, 1511, 1512, 2964, 2970, 2978, 2981, 2991, 3033, 3037, 3048, 3083, 3088, 3113, 3124, 3126
Zero-point energy: 131.3 kcal/mol
Entropy at 298.15 K (vibrations below 60 cm^-1 counted as 60): 388.7 J/(mol K)
Rotational constants (GHz): 1.745, 0.961, 0.655

24
F[C@H]1OCC[C@H]2CCOC[C@@H]21 C8H13FO2
H 0.595 -1.044 2.391
F -0.994 1.313 -2.628
C -0.066 0.691 -1.842
H -1.107 -2.353 1.187
H 0.754 -1.154 -0.061
C -0.136 -0.521 1.771
H -1.869 -1.550 2.570
C 2.084 1.022 -1.004
C -1.381 -1.379 1.614
H -0.401 0.409 2.280
C -0.645 0.403 -0.477
H -0.954 1.363 -0.054
H 2.877 1.763 -1.043
O 1.013 1.568 -1.765
H 1.400 1.652 0.929
H 0.234 -0.232 -2.358
H 2.487 0.261 0.963
C -1.851 -0.521 -0.518
H 2.445 0.106 -1.489
H -2.667 -0.080 -1.085
C 1.656 0.719 0.422
H -1.574 -1.475 -0.990
C 0.448 -0.205 0.402
O -2.348 -0.758 0.786